## Enthalpies of homolysis (computed, isolated molecules, 298.15 K, ±3 kJ/mol)

### CC(=O)NCC(C)(C)c1nncnc1Cl

bond: radicals formed; enthalpy of homolysis (kJ/mol)
C-C: [CH2]NC(C)=O + C[C](C)c1nncnc1Cl; 304.6
C-C: C[C](CNC(C)=O)c1nncnc1Cl + [CH3]; 327.1
C-Cl: CC(=O)NCC(C)(C)c1[c]ncnn1 + [Cl]; 360.9
C-C: [CH3] + CC(C)(CN[C]=O)c1nncnc1Cl; 370.8
C-H: CC(=O)N[CH]C(C)(C)c1nncnc1Cl + [H]; 398.6
C-N: CC([NH])=O + [CH2]C(C)(C)c1nncnc1Cl; 411.1
C-H: [CH2]C(=O)NCC(C)(C)c1nncnc1Cl + [H]; 411.9
C-N: C[C]=O + CC(C)(C[NH])c1nncnc1Cl; 413.0
C-C: C[C](C)CNC(C)=O + Clc1[c]nncn1; 418.2
C-H: [CH2]C(C)(CNC(C)=O)c1nncnc1Cl + [H]; 424.4
N-H: CC(=O)[N]CC(C)(C)c1nncnc1Cl + [H]; 453.9
C-H: CC(=O)NCC(C)(C)c1nn[c]nc1Cl + [H]; 465.3

### CC(=O)NCC1(N)CCC1N(N)CCO

N-N: CC(=O)NCC1(N)CCC1[N]CCO + [NH2]; 249.0
C-N: CC(=O)NCC1(N)CCC1[N]N + [CH2]CO; 280.6
C-N: CC(=O)NCC1(N)[CH]CC1 + N[N]CCO; 299.4
N-H: CC(=O)NCC1(N)CCC1N([NH])CCO + [H]; 343.6
C-C: [CH2]NC(C)=O + N[C]1CCC1N(N)CCO; 348.2
C-C: [CH2]N(N)C1CCC1(N)CNC(C)=O + [CH2]O; 357.4
C-C: [CH3] + NN(CCO)C1CCC1(N)CN[C]=O; 372.4
C-H: CC(=O)NCC1(N)CC[C]1N(N)CCO + [H]; 389.6
C-N: CC(=O)NC[C]1CCC1N(N)CCO + [NH2]; 390.4
C-H: CC(=O)NCC1(N)CCC1N(N)[CH]CO + [H]; 395.9
C-H: CC(=O)N[CH]C1(N)CCC1N(N)CCO + [H]; 396.0
C-H: CC(=O)NCC1(N)CCC1N(N)C[CH]O + [H]; 396.7
C-O: [CH2]CN(N)C1CCC1(N)CNC(C)=O + [OH]; 407.4
N-H: CC(=O)NCC1([NH])CCC1N(N)CCO + [H]; 413.2
C-N: CC([NH])=O + [CH2]C1(N)CCC1N(N)CCO; 415.9
C-H: CC(=O)NCC1(N)[CH]CC1N(N)CCO + [H]; 416.1
C-H: [CH2]C(=O)NCC1(N)CCC1N(N)CCO + [H]; 417.6
C-N: C[C]=O + [NH]CC1(N)CCC1N(N)CCO; 417.6
C-H: CC(=O)NCC1(N)C[CH]C1N(N)CCO + [H]; 423.2
O-H: CC(=O)NCC1(N)CCC1N(N)CC[O] + [H]; 442.1
N-H: CC(=O)[N]CC1(N)CCC1N(N)CCO + [H]; 455.1

### CC(=O)NCN(C)C1(F)CCCCC(C(N)=O)C1

C-N: [CH2]NC(C)=O + C[N]C1(F)CCCCC(C(N)=O)C1; 320.0
C-N: CC(=O)NC[N]C1(F)CCCCC(C(N)=O)C1 + [CH3]; 341.5
C-C: CC(=O)NCN(C)C1(F)C[CH]CCCC1 + N[C]=O; 346.7
C-N: C[N]CNC(C)=O + NC(=O)C1CCCC[C](F)C1; 355.5
C-H: CC(=O)NCN(C)C1(F)CCCC[C](C(N)=O)C1 + [H]; 369.0
C-C: [CH3] + CN(CN[C]=O)C1(F)CCCCC(C(N)=O)C1; 369.5
C-N: CC([NH])=O + [CH2]N(C)C1(F)CCCCC(C(N)=O)C1; 391.0
C-H: CC(=O)N[CH]N(C)C1(F)CCCCC(C(N)=O)C1 + [H]; 392.7
C-H: CC(=O)NCN(C)C1(F)CCC[CH]C(C(N)=O)C1 + [H]; 402.8
C-H: CC(=O)NCN(C)C1(F)CC[CH]CC(C(N)=O)C1 + [H]; 405.3
C-H: CC(=O)NCN(C)C1(F)C[CH]CCC(C(N)=O)C1 + [H]; 405.5
C-H: [CH2]N(CNC(C)=O)C1(F)CCCCC(C(N)=O)C1 + [H]; 406.8
C-H: CC(=O)NCN(C)C1(F)[CH]C(C(N)=O)CCCC1 + [H]; 411.3
C-H: [CH2]C(=O)NCN(C)C1(F)CCCCC(C(N)=O)C1 + [H]; 411.6
C-N: C[C]=O + CN(C[NH])C1(F)CCCCC(C(N)=O)C1; 412.2
C-H: CC(=O)NCN(C)C1(F)[CH]CCCC(C(N)=O)C1 + [H]; 412.5
C-N: CC(=O)NCN(C)C1(F)CCCCC([C]=O)C1 + [NH2]; 412.9
N-H: CC(=O)[N]CN(C)C1(F)CCCCC(C(N)=O)C1 + [H]; 460.0
N-H: CC(=O)NCN(C)C1(F)CCCCC(C([NH])=O)C1 + [H]; 468.5
C-F: CC(=O)NCN(C)[C]1CCCCC(C(N)=O)C1 + [F]; 475.7